Electron affinities of radicals, calculated (gas phase, 298.15 K, ±1.9 kJ/mol)

radical: anion, electron affinity (kJ/mol)
C=CC[CH]C(=O)OC: C=CC[CH-]C(=O)OC, 164
O=C1[CH]C(O)CCN1S: O=C1[CH-]C(O)CCN1S, 209
[O]C1CCN(S)C(=O)C1: O=C1CC([O-])CCN1S, 253
O=C1CC(O)CCN1[S]: O=C1CC(O)CCN1[S-], 203
[CH2]C(=O)NCC(N)O: [CH2-]C(=O)NCC(N)O, 204
CC(=O)[N]CC(N)O: CC(=O)[N-]CC(N)O, 306
CC(=O)NCC([NH])O: CC(=O)NCC([NH-])O, 177
CC(=O)NCC(N)[O]: CC(=O)NCC(N)[O-], 259